# Calculated bond dissociation enthalpies (gas phase, 298.15 K, some bonds left out, ±1.9 kJ/mol)

## COOCNC(C)=O

bond	radicals formed	bond dissociation enthalpy (kJ/mol)
C-O	[CH3] + CC(=O)NCO[O]	284
O-O	C[O] + CC(=O)NC[O]	163
C-O	CO[O] + [CH2]NC(C)=O	275
C-N	COOC[NH] + C[C]=O	404
C-C	COOCN[C]=O + [CH3]	371
N-H	COOC[N]C(C)=O + [H]	456
C-H	[CH2]C(=O)NCOOC + [H]	412

## COOCP(C)C

bond	radicals formed	bond dissociation enthalpy (kJ/mol)
C-O	[CH3] + CP(C)CO[O]	279
O-O	C[O] + CP(C)C[O]	130
C-O	CO[O] + [CH2]P(C)C	261
C-P	COOC[P]C + [CH3]	316
C-H	[CH2]P(C)COOC + [H]	411

## COOCS(C)(=O)=O

bond	radicals formed	bond dissociation enthalpy (kJ/mol)
C-O	[CH3] + CS(=O)(=O)CO[O]	296
O-O	C[O] + CS(=O)(=O)C[O]	165
C-O	CO[O] + [CH2]S(C)(=O)=O	286
C-S	COOC[S](=O)=O + [CH3]	294
C-H	[CH2]S(=O)(=O)COOC + [H]	437

## COOC[Si](C)(C)C

bond	radicals formed	bond dissociation enthalpy (kJ/mol)
C-O	[CH3] + C[Si](C)(C)CO[O]	280
O-O	C[O] + C[Si](C)(C)C[O]	125
C-O	CO[O] + [CH2][Si](C)(C)C	267
C-Si	COOC[Si](C)C + [CH3]	388
C-H	[CH2][Si](C)(C)COOC + [H]	423

## COOCc1ccco1

bond	radicals formed	bond dissociation enthalpy (kJ/mol)
C-O	[CH3] + [O]OCc1ccco1	285
O-O	C[O] + [O]Cc1ccco1	167
C-O	CO[O] + [CH2]c1ccco1	221
C-H	COOCc1[c]cco1 + [H]	503
C-H	COOCc1c[c]co1 + [H]	502
C-H	COOCc1cc[c]o1 + [H]	501

## COOCc1cccs1

bond	radicals formed	bond dissociation enthalpy (kJ/mol)
C-O	[CH3] + [O]OCc1cccs1	285
O-O	C[O] + [O]Cc1cccs1	168
C-O	CO[O] + [CH2]c1cccs1	226
C-H	COOCc1[c]ccs1 + [H]	484
C-H	COOCc1c[c]cs1 + [H]	483
C-H	COOCc1cc[c]s1 + [H]	492

## C#CCCOP(=O)(O)O

bond	radicals formed	bond dissociation enthalpy (kJ/mol)
C-C	[C]#C + [CH2]COP(=O)(O)O	529
C-C	C#C[CH2] + [CH2]OP(=O)(O)O	336
C-O	C#CC[CH2] + [O]P(=O)(O)O	396
O-P	C#CCC[O] + O=[P](O)O	474
O-P	C#CCCO[P](=O)O + [OH]	519
C-H	[C]#CCCOP(=O)(O)O + [H]	558
C-H	C#C[CH]COP(=O)(O)O + [H]	382
C-H	C#CC[CH]OP(=O)(O)O + [H]	418
O-H	C#CCCOP([O])(=O)O + [H]	482

## C#CCOP(=O)(O)O

bond	radicals formed	bond dissociation enthalpy (kJ/mol)
C-C	[C]#C + [CH2]OP(=O)(O)O	509
C-O	C#C[CH2] + [O]P(=O)(O)O	327
O-P	C#CC[O] + O=[P](O)O	471
O-P	C#CCO[P](=O)O + [OH]	517
C-H	[C]#CCOP(=O)(O)O + [H]	560
C-H	C#C[CH]OP(=O)(O)O + [H]	369
O-H	C#CCOP([O])(=O)O + [H]	482